Conformers of CC(C)COCOCC1CC1 (calculated, isolated molecules, atoms numbered as in the SMILES, hydrogens last, ±0.4 kJ/mol):

conformer: shape | energy above the lowest (kJ/mol)
1: C1-C2-C4-O5 61°; C2-C4-O5-C6 -178°; C4-O5-C6-O7 -66°; O5-C6-O7-C8 -67°; C6-O7-C8-C9 180° | 0.0
2: C1-C2-C4-O5 -175°; C2-C4-O5-C6 -177°; C4-O5-C6-O7 67°; O5-C6-O7-C8 66°; C6-O7-C8-C9 -180° | 0.6
3: C1-C2-C4-O5 61°; C2-C4-O5-C6 178°; C4-O5-C6-O7 -66°; O5-C6-O7-C8 -66°; C6-O7-C8-C9 180° | 1.9
4: C1-C2-C4-O5 176°; C2-C4-O5-C6 176°; C4-O5-C6-O7 66°; O5-C6-O7-C8 68°; C6-O7-C8-C9 -109° | 1.9
5: C1-C2-C4-O5 -62°; C2-C4-O5-C6 175°; C4-O5-C6-O7 64°; O5-C6-O7-C8 65°; C6-O7-C8-C9 178° | 2.4